Bonds broken and formed (calculated, isolated molecules, 298.15 K, bond dissociation enthalpies in kJ/mol, from a machine-learned potential, ±3 kJ/mol)

CC(C)(C)c1ccc2nc(S)[nH]c2c1 + C (methane) -> CS (methanethiol) + CC(C)(C)c1ccc2nc[nH]c2c1: ΔH 27 kJ/mol
  broken: S-C in CC(C)(C)c1ccc2nc(S)[nH]c2c1 384, C-H in C (methane) 438
  formed: S-C in CS (methanethiol) 311, C-H in CC(C)(C)c1ccc2nc[nH]c2c1 484

CC(C)(C)c1ccc2nc[nH]c2c1 + ClCl (chlorine) -> CC(C)(C)c1ccc2nc(Cl)[nH]c2c1 + Cl (hydrogen chloride): ΔH -118 kJ/mol
  broken: C-H in CC(C)(C)c1ccc2nc[nH]c2c1 484, Cl-Cl in ClCl (chlorine) 242
  formed: C-Cl in CC(C)(C)c1ccc2nc(Cl)[nH]c2c1 413, H-Cl in Cl (hydrogen chloride) 431

CC(C)(C)c1nc2ccc(C=O)cc2[nH]1 + ClCl (chlorine) -> O=CCl + CC(C)(C)c1nc2ccc(Cl)cc2[nH]1: ΔH -88 kJ/mol
  broken: C-C in CC(C)(C)c1nc2ccc(C=O)cc2[nH]1 423, Cl-Cl in ClCl (chlorine) 242
  formed: C-Cl in O=CCl 347, C-Cl in CC(C)(C)c1nc2ccc(Cl)cc2[nH]1 406